Calculated bond strengths (isolated molecules, 298.15 K, ±2 kJ/mol)

CN(C)c1cccc(C(=O)CCN)c1:

bond: radicals formed, bond dissociation enthalpy (kJ/mol)
C-H: CN(C)c1cc[c]c(C(=O)CCN)c1 + [H] (hydrogen atom), 472.5
C-H: CN(C)c1c[c]cc(C(=O)CCN)c1 + [H] (hydrogen atom), 470.2
C-H: CN(C)c1[c]ccc(C(=O)CCN)c1 + [H] (hydrogen atom), 465.7
C-H: CN(C)c1[c]c(C(=O)CCN)ccc1 + [H] (hydrogen atom), 463.7
N-H: CN(C)c1cccc(C(=O)CC[NH])c1 + [H] (hydrogen atom), 420.9
C-C: CN(C)c1c[c]ccc1 + NCC[C]=O, 413.5
C-N: C[N]C + NCCC(=O)c1c[c]ccc1, 398.3
C-H: CN(C)c1cccc(C(=O)[CH]CN)c1 + [H] (hydrogen atom), 394.5
C-H: CN(C)c1cccc(C(=O)C[CH]N)c1 + [H] (hydrogen atom), 386.4
C-H: [CH2]N(C)c1cccc(C(=O)CCN)c1 + [H] (hydrogen atom), 379.9
C-N: [CH2]CC(=O)c1cccc(N(C)C)c1 + [NH2] (amino radical), 363.4
C-C: CN(C)c1cccc([C]=O)c1 + [CH2]CN, 359.2
C-C: [CH2]C(=O)c1cccc(N(C)C)c1 + [CH2]N, 327.5
C-N: [CH3] (methyl radical) + C[N]c1cccc(C(=O)CCN)c1, 296.4

CN(C)c1cccc(C(=O)CCO)c1:

C-H: CN(C)c1cc[c]c(C(=O)CCO)c1 + [H] (hydrogen atom), 473.0
C-H: CN(C)c1c[c]cc(C(=O)CCO)c1 + [H] (hydrogen atom), 470.7
C-H: CN(C)c1[c]ccc(C(=O)CCO)c1 + [H] (hydrogen atom), 466.0
C-H: CN(C)c1[c]c(C(=O)CCO)ccc1 + [H] (hydrogen atom), 464.4
O-H: CN(C)c1cccc(C(=O)CC[O])c1 + [H] (hydrogen atom), 449.7
C-C: CN(C)c1c[c]ccc1 + O=[C]CCO, 417.5
C-O: [CH2]CC(=O)c1cccc(N(C)C)c1 + [OH] (hydroxyl radical), 404.0
C-N: C[N]C + O=C(CCO)c1c[c]ccc1, 399.6
C-H: CN(C)c1cccc(C(=O)C[CH]O)c1 + [H] (hydrogen atom), 397.6
C-H: CN(C)c1cccc(C(=O)[CH]CO)c1 + [H] (hydrogen atom), 393.1
C-H: [CH2]N(C)c1cccc(C(=O)CCO)c1 + [H] (hydrogen atom), 377.5
C-C: CN(C)c1cccc([C]=O)c1 + [CH2]CO, 363.7
C-C: [CH2]C(=O)c1cccc(N(C)C)c1 + [CH2]O, 350.2
C-N: [CH3] (methyl radical) + C[N]c1cccc(C(=O)CCO)c1, 296.3

CN(C)c1cccc(C(=O)CCl)c1:

C-H: CN(C)c1cc[c]c(C(=O)CCl)c1 + [H] (hydrogen atom), 472.5
C-H: CN(C)c1c[c]cc(C(=O)CCl)c1 + [H] (hydrogen atom), 471.0
C-H: CN(C)c1[c]ccc(C(=O)CCl)c1 + [H] (hydrogen atom), 465.9
C-H: CN(C)c1[c]c(C(=O)CCl)ccc1 + [H] (hydrogen atom), 464.0
C-C: CN(C)c1c[c]ccc1 + O=[C]CCl, 409.6
C-N: C[N]C + O=C(CCl)c1c[c]ccc1, 399.7
C-H: [CH2]N(C)c1cccc(C(=O)CCl)c1 + [H] (hydrogen atom), 377.5
C-H: CN(C)c1cccc(C(=O)[CH]Cl)c1 + [H] (hydrogen atom), 376.3
C-C: CN(C)c1cccc([C]=O)c1 + [CH2]Cl, 332.4
C-Cl: [CH2]C(=O)c1cccc(N(C)C)c1 + [Cl] (chlorine atom), 316.1
C-N: [CH3] (methyl radical) + C[N]c1cccc(C(=O)CCl)c1, 297.0

CN(C)c1cccc(C(=O)CN)c1:

C-H: CN(C)c1cc[c]c(C(=O)CN)c1 + [H] (hydrogen atom), 471.8
C-H: CN(C)c1c[c]cc(C(=O)CN)c1 + [H] (hydrogen atom), 470.4
C-H: CN(C)c1[c]ccc(C(=O)CN)c1 + [H] (hydrogen atom), 465.8
C-H: CN(C)c1[c]c(C(=O)CN)ccc1 + [H] (hydrogen atom), 463.0
N-H: CN(C)c1cccc(C(=O)C[NH])c1 + [H] (hydrogen atom), 418.3
C-C: CN(C)c1c[c]ccc1 + NC[C]=O, 409.8
C-N: C[N]C + NCC(=O)c1c[c]ccc1, 398.7
C-H: [CH2]N(C)c1cccc(C(=O)CN)c1 + [H] (hydrogen atom), 377.2
C-N: [CH2]C(=O)c1cccc(N(C)C)c1 + [NH2] (amino radical), 337.6
C-C: CN(C)c1cccc([C]=O)c1 + [CH2]N, 324.1
C-H: CN(C)c1cccc(C(=O)[CH]N)c1 + [H] (hydrogen atom), 317.6
C-N: [CH3] (methyl radical) + C[N]c1cccc(C(=O)CN)c1, 295.8

CN(C)c1cccc(C(=O)CO)c1:

C-H: CN(C)c1cc[c]c(C(=O)CO)c1 + [H] (hydrogen atom), 473.7
C-H: CN(C)c1c[c]cc(C(=O)CO)c1 + [H] (hydrogen atom), 471.2
C-H: CN(C)c1[c]ccc(C(=O)CO)c1 + [H] (hydrogen atom), 466.0
C-H: CN(C)c1[c]c(C(=O)CO)ccc1 + [H] (hydrogen atom), 465.1
O-H: CN(C)c1cccc(C(=O)C[O])c1 + [H] (hydrogen atom), 458.0
C-C: CN(C)c1c[c]ccc1 + O=[C]CO, 424.9
C-N: C[N]C + O=C(CO)c1c[c]ccc1, 400.6
C-O: [CH2]C(=O)c1cccc(N(C)C)c1 + [OH] (hydroxyl radical), 379.4
C-H: [CH2]N(C)c1cccc(C(=O)CO)c1 + [H] (hydrogen atom), 377.5
C-C: CN(C)c1cccc([C]=O)c1 + [CH2]O, 348.0
C-H: CN(C)c1cccc(C(=O)[CH]O)c1 + [H] (hydrogen atom), 337.6
C-N: [CH3] (methyl radical) + C[N]c1cccc(C(=O)CO)c1, 297.4

CN(C)c1cccc(C(=O)CS(C)(=O)=O)c1:

C-H: CN(C)c1cc[c]c(C(=O)CS(C)(=O)=O)c1 + [H] (hydrogen atom), 474.3
C-H: CN(C)c1c[c]cc(C(=O)CS(C)(=O)=O)c1 + [H] (hydrogen atom), 470.4
C-H: CN(C)c1[c]ccc(C(=O)CS(C)(=O)=O)c1 + [H] (hydrogen atom), 466.6
C-H: CN(C)c1[c]c(C(=O)CS(C)(=O)=O)ccc1 + [H] (hydrogen atom), 463.0
C-H: [CH2]S(=O)(=O)CC(=O)c1cccc(N(C)C)c1 + [H] (hydrogen atom), 437.5
C-C: CN(C)c1c[c]ccc1 + CS(=O)(=O)C[C]=O, 425.5
C-H: CN(C)c1cccc(C(=O)[CH]S(C)(=O)=O)c1 + [H] (hydrogen atom), 411.7
C-N: C[N]C + CS(=O)(=O)CC(=O)c1c[c]ccc1, 401.2
C-H: [CH2]N(C)c1cccc(C(=O)CS(C)(=O)=O)c1 + [H] (hydrogen atom), 377.9
C-C: CN(C)c1cccc([C]=O)c1 + [CH2]S(C)(=O)=O, 359.8
C-S: CN(C)c1cccc(C(=O)C[S](=O)=O)c1 + [CH3] (methyl radical), 310.4
C-N: [CH3] (methyl radical) + C[N]c1cccc(C(=O)CS(C)(=O)=O)c1, 297.6
C-S: [CH2]C(=O)c1cccc(N(C)C)c1 + C[S](=O)=O, 273.3

CN(C)c1cccc(C(=O)CS)c1:

C-H: CN(C)c1cc[c]c(C(=O)CS)c1 + [H] (hydrogen atom), 472.4
C-H: CN(C)c1c[c]cc(C(=O)CS)c1 + [H] (hydrogen atom), 470.9
C-H: CN(C)c1[c]ccc(C(=O)CS)c1 + [H] (hydrogen atom), 466.1
C-H: CN(C)c1[c]c(C(=O)CS)ccc1 + [H] (hydrogen atom), 463.6
C-C: CN(C)c1c[c]ccc1 + O=[C]CS, 412.5
C-N: C[N]C + O=C(CS)c1c[c]ccc1, 400.3
C-H: [CH2]N(C)c1cccc(C(=O)CS)c1 + [H] (hydrogen atom), 377.6
S-H: CN(C)c1cccc(C(=O)C[S])c1 + [H] (hydrogen atom), 366.4
C-H: CN(C)c1cccc(C(=O)[CH]S)c1 + [H] (hydrogen atom), 339.9
C-C: CN(C)c1cccc([C]=O)c1 + [CH2]S, 322.6
C-N: [CH3] (methyl radical) + C[N]c1cccc(C(=O)CS)c1, 296.8
C-S: [CH2]C(=O)c1cccc(N(C)C)c1 + [SH] (sulfanyl radical), 285.8

CN(C)c1cccc(C(=O)Cc2ccccc2)c1:

C-H: CN(C)c1cccc(C(=O)Cc2cc[c]cc2)c1 + [H] (hydrogen atom), 472.4
C-H: CN(C)c1cc[c]c(C(=O)Cc2ccccc2)c1 + [H] (hydrogen atom), 471.2
C-H: CN(C)c1cccc(C(=O)Cc2c[c]ccc2)c1 + [H] (hydrogen atom), 470.4
C-H: CN(C)c1cccc(C(=O)Cc2[c]cccc2)c1 + [H] (hydrogen atom), 470.3
C-H: CN(C)c1c[c]cc(C(=O)Cc2ccccc2)c1 + [H] (hydrogen atom), 469.2
C-H: CN(C)c1[c]ccc(C(=O)Cc2ccccc2)c1 + [H] (hydrogen atom), 465.7
C-H: CN(C)c1[c]c(C(=O)Cc2ccccc2)ccc1 + [H] (hydrogen atom), 460.4
C-C: CN(C)c1c[c]ccc1 + O=[C]Cc1ccccc1, 413.1
C-C: [CH2]C(=O)c1cccc(N(C)C)c1 + [c]1ccccc1 (phenyl radical), 405.3
C-N: C[N]C + O=C(Cc1ccccc1)c1c[c]ccc1, 398.3
C-H: [CH2]N(C)c1cccc(C(=O)Cc2ccccc2)c1 + [H] (hydrogen atom), 377.3
C-H: CN(C)c1cccc(C(=O)[CH]c2ccccc2)c1 + [H] (hydrogen atom), 354.5
C-C: CN(C)c1cccc([C]=O)c1 + [CH2]c1ccccc1 (benzyl radical), 300.1
C-N: [CH3] (methyl radical) + C[N]c1cccc(C(=O)Cc2ccccc2)c1, 294.1